Computed enthalpies of homolysis of C=CC1CC2CCC2S1 (gas phase, 298.15 K, ±2 kJ/mol)

bond,radicals formed,enthalpy of homolysis (kJ/mol)
C-H,C=C[C]1CC2CCC2S1 + [H],331.6
C-C,[CH]=C + [CH]1CC2CCC2S1,389.3
C-H,C=CC1CC2CC[C]2S1 + [H],405.6
C-H,C=CC1CC2C[CH]C2S1 + [H],411.7
C-H,C=CC1[CH]C2CCC2S1 + [H],415.2
C-H,C=CC1CC2[CH]CC2S1 + [H],415.9
C-H,C=CC1C[C]2CCC2S1 + [H],421.8
C-H,C=[C]C1CC2CCC2S1 + [H],451.9
C-H,[CH]=CC1CC2CCC2S1 + [H],466.5